Isomers (computed, isolated molecules, 298.15 K, ±1.1 kJ/mol)

C19H26N2O2:

isomer: enthalpy above the lowest of these (kJ/mol)
C=C[C@]12CCCN[C@@]1([C@H](CO)NC(=O)c1ccccc1)CCC2: 0.0
C=C[C@]12CCCN[C@@]1([C@@H](CO)NC(=O)c1ccccc1)CCC2: 1.8
C=C[C@]12CCCN[C@]1([C@H](CO)NC(=O)c1ccccc1)CCC2: 47.4
C=C[C@]12CCCN[C@]1([C@@H](CO)NC(=O)c1ccccc1)CCC2: 54.6

C5H8ClNO2:

CN(/C=C/Cl)CC(=O)O: 0.0
CN(/C=C\Cl)CC(=O)O: 4.2